Calculated reaction enthalpies from bond strengths (gas phase, 298.15 K, bond dissociation enthalpies in kJ/mol, ±2 kJ/mol):

COC(=O)CP(=O)(O)O + water, O → methanol, CO + O=C(O)CP(=O)(O)O: ΔH 24.1 kJ/mol
  broken: C-O in COC(=O)CP(=O)(O)O 383.0, O-H in water, O 496.4
  formed: C-O in methanol, CO 384.1, O-H in O=C(O)CP(=O)(O)O 471.2